Computed conformers (gas phase, atoms numbered as in the SMILES, hydrogens last, ±0.004 eV):

**OC[C@@H]1CC[C@H](/N=C\[C@H]2CN[C@@H]3CCC[C@H]23)CC1**

conformer: shape, energy above the lowest (eV)
- 1: H19-O1-C2-C3 61°; O1-C2-C3-C4 59°; C5-C6-N7-C8 86°; N7-C8-C9-C10 115°; C2 on C3 equatorial; N7 on C6 axial, 0.000
- 2: H19-O1-C2-C3 -177°; O1-C2-C3-C4 -174°; C5-C6-N7-C8 85°; N7-C8-C9-C10 136°; C2 on C3 axial; N7 on C6 equatorial, 0.014
- 3: H19-O1-C2-C3 62°; O1-C2-C3-C4 -176°; C5-C6-N7-C8 141°; N7-C8-C9-C10 159°; C2 on C3 axial; N7 on C6 equatorial, 0.024
- 4: H19-O1-C2-C3 61°; O1-C2-C3-C4 -179°; C5-C6-N7-C8 -72°; N7-C8-C9-C10 142°; C2 on C3 axial; N7 on C6 equatorial, 0.203

**OC[C@H]1CC[C@H](OC(F)(F)F)CC[C@H](CNc2ccccc2)N1**

- 1: H24-O1-C2-C3 179°; O1-C2-C3-C4 170°; C5-C6-O7-C8 125°; C6-O7-C8-F9 -62°; C13-C14-C15-N16 179°, 0.000
- 2: H24-O1-C2-C3 36°; O1-C2-C3-C4 177°; C5-C6-O7-C8 135°; C6-O7-C8-F9 56°; C13-C14-C15-N16 172°; hydrogen bond O1-H···N23 2.22 Å, 0.026
- 3: H24-O1-C2-C3 37°; O1-C2-C3-C4 176°; C5-C6-O7-C8 168°; C6-O7-C8-F9 78°; C13-C14-C15-N16 -179°; hydrogen bond O1-H···N23 2.17 Å, 0.033
- 4: H24-O1-C2-C3 -173°; O1-C2-C3-C4 -62°; C5-C6-O7-C8 136°; C6-O7-C8-F9 175°; C13-C14-C15-N16 -64°; hydrogen bond N23-H···O1 2.26 Å, 0.036
- 5: H24-O1-C2-C3 -180°; O1-C2-C3-C4 63°; C5-C6-O7-C8 135°; C6-O7-C8-F9 175°; C13-C14-C15-N16 -176°, 0.066

**OC[C@H]1CC[C@@H](OCc2ccccn2)Nc2ccsc21**

- 1: H21-O1-C2-C3 -68°; O1-C2-C3-C4 -62°; C5-C6-O7-C8 -177°; C6-O7-C8-C9 -94°; O7-C8-C9-C10 -39°, 0.000
- 2: H21-O1-C2-C3 -18°; O1-C2-C3-C4 -63°; C5-C6-O7-C8 -169°; C6-O7-C8-C9 -99°; O7-C8-C9-C10 -47°; hydrogen bond O1-H···O7 1.83 Å, 0.036
- 3: H21-O1-C2-C3 66°; O1-C2-C3-C4 56°; C5-C6-O7-C8 -169°; C6-O7-C8-C9 -95°; O7-C8-C9-C10 -47°, 0.059
- 4: H21-O1-C2-C3 64°; O1-C2-C3-C4 161°; C5-C6-O7-C8 -160°; C6-O7-C8-C9 -90°; O7-C8-C9-C10 -61°, 0.060
- 5: H21-O1-C2-C3 -78°; O1-C2-C3-C4 55°; C5-C6-O7-C8 -90°; C6-O7-C8-C9 -73°; O7-C8-C9-C10 -36°, 0.199

**OC[C@H]1CC[C@H](S)S[C@H]1/C=N\O**

- 1: H13-O1-C2-C3 80°; O1-C2-C3-C4 175°; C5-C6-S7-H22 -61°; S8-C9-C10-N11 -133°; C10-N11-O12-H25 177°; C2 on C3 equatorial; S7 on C6 equatorial; C10 on C9 axial; hydrogen bond O1-H···O12 1.99 Å, 0.000
- 2: H13-O1-C2-C3 180°; O1-C2-C3-C4 61°; C5-C6-S7-H22 178°; S8-C9-C10-N11 -133°; C10-N11-O12-H25 176°; C2 on C3 equatorial; S7 on C6 equatorial; C10 on C9 axial, 0.146
- 3: H13-O1-C2-C3 -82°; O1-C2-C3-C4 62°; C5-C6-S7-H22 -61°; S8-C9-C10-N11 -133°; C10-N11-O12-H25 177°; C2 on C3 equatorial; S7 on C6 equatorial; C10 on C9 axial, 0.158
- 4: H13-O1-C2-C3 -67°; O1-C2-C3-C4 178°; C5-C6-S7-H22 178°; S8-C9-C10-N11 -85°; C10-N11-O12-H25 -178°; C2 on C3 equatorial; S7 on C6 equatorial; C10 on C9 axial, 0.179
- 5: H13-O1-C2-C3 -168°; O1-C2-C3-C4 -54°; C5-C6-S7-H22 178°; S8-C9-C10-N11 -89°; C10-N11-O12-H25 180°; C2 on C3 equatorial; S7 on C6 equatorial; C10 on C9 axial, 0.190

**OC[C@H]1CC[C@]2(NO)N[C@@H]2C1**

- 1: H12-O1-C2-C3 66°; O1-C2-C3-C4 -90°; C5-C6-N7-O8 61°; C6-N7-O8-H21 119°; hydrogen bond O1-H···O8 2.11 Å, 0.000
- 2: H12-O1-C2-C3 -63°; O1-C2-C3-C4 173°; C5-C6-N7-O8 61°; C6-N7-O8-H21 119°, 0.020
- 3: H12-O1-C2-C3 -177°; O1-C2-C3-C4 54°; C5-C6-N7-O8 62°; C6-N7-O8-H21 122°, 0.022
- 4: H12-O1-C2-C3 -178°; O1-C2-C3-C4 65°; C5-C6-N7-O8 80°; C6-N7-O8-H21 -129°, 0.023
- 5: H12-O1-C2-C3 -71°; O1-C2-C3-C4 66°; C5-C6-N7-O8 79°; C6-N7-O8-H21 -130°, 0.036

**OC[C@H]1CC[C@@]2(NO)N[C@H]2C1**

- 1: H12-O1-C2-C3 -178°; O1-C2-C3-C4 65°; C5-C6-N7-O8 -60°; C6-N7-O8-H21 -119°, 0.000
- 2: H12-O1-C2-C3 -69°; O1-C2-C3-C4 66°; C5-C6-N7-O8 -60°; C6-N7-O8-H21 -119°, 0.004
- 3: H12-O1-C2-C3 -178°; O1-C2-C3-C4 64°; C5-C6-N7-O8 -174°; C6-N7-O8-H21 -128°, 0.017
- 4: H12-O1-C2-C3 180°; O1-C2-C3-C4 -60°; C5-C6-N7-O8 -60°; C6-N7-O8-H21 -119°, 0.030
- 5: H12-O1-C2-C3 74°; O1-C2-C3-C4 -61°; C5-C6-N7-O8 -81°; C6-N7-O8-H21 128°, 0.034